Isomers, computed (isolated molecules, 298.15 K)

C8H12O (±1.7 kJ/mol):

{"isomer": "O[C@H]1C=C(C2CCC2)C1", "delta_h_relative_to_the_lowest_isomer_listed_kj_per_mol": 121.2}
{"isomer": "C#CC/C(C)=C\\CCO", "delta_h_relative_to_the_lowest_isomer_listed_kj_per_mol": 125.2}
{"isomer": "C#CC[C@H](CC)CC=O", "delta_h_relative_to_the_lowest_isomer_listed_kj_per_mol": 80.6}
{"isomer": "O=CC/C=C/C1CCC1", "delta_h_relative_to_the_lowest_isomer_listed_kj_per_mol": 58.0}
{"isomer": "C=COC/C=C/C1CC1", "delta_h_relative_to_the_lowest_isomer_listed_kj_per_mol": 138.8}
{"isomer": "C=CC[C@H](C=O)C(=C)C", "delta_h_relative_to_the_lowest_isomer_listed_kj_per_mol": 31.2}
{"isomer": "C=C(/C=C/OC)C1CC1", "delta_h_relative_to_the_lowest_isomer_listed_kj_per_mol": 122.0}
{"isomer": "C=C/C=C/C=C\\CCO", "delta_h_relative_to_the_lowest_isomer_listed_kj_per_mol": 51.1}
{"isomer": "C=CCC#CCCOC", "delta_h_relative_to_the_lowest_isomer_listed_kj_per_mol": 172.8}
{"isomer": "C=CCC(=O)C1CCC1", "delta_h_relative_to_the_lowest_isomer_listed_kj_per_mol": 39.6}
{"isomer": "C=C(/C=C/C=O)C(C)C", "delta_h_relative_to_the_lowest_isomer_listed_kj_per_mol": 0.0}
{"isomer": "C=CC/C=C/C=C/OC", "delta_h_relative_to_the_lowest_isomer_listed_kj_per_mol": 99.3}

C8H9NO2 (±2 kJ/mol):

{"isomer": "O=C(Cc1ccccc1)NO", "delta_h_relative_to_the_lowest_isomer_listed_kj_per_mol": 121.0}
{"isomer": "C#CC/C=N/C(=O)C[C@H]1CO1", "delta_h_relative_to_the_lowest_isomer_listed_kj_per_mol": 355.6}
{"isomer": "CC#C/C=N\\C(=O)C[C@H]1CO1", "delta_h_relative_to_the_lowest_isomer_listed_kj_per_mol": 339.2}
{"isomer": "C#CCC(=O)/N=C/CC(C)=O", "delta_h_relative_to_the_lowest_isomer_listed_kj_per_mol": 234.9}
{"isomer": "C/[N+]([O-])=C/Oc1ccccc1", "delta_h_relative_to_the_lowest_isomer_listed_kj_per_mol": 274.5}
{"isomer": "C#CCCOC(=O)CCC#N", "delta_h_relative_to_the_lowest_isomer_listed_kj_per_mol": 184.3}
{"isomer": "N#CCC(=O)C(=O)CC1CC1", "delta_h_relative_to_the_lowest_isomer_listed_kj_per_mol": 171.1}
{"isomer": "CC(=O)C/C=C/C(=O)CC#N", "delta_h_relative_to_the_lowest_isomer_listed_kj_per_mol": 107.3}
{"isomer": "NC(=O)COc1ccccc1", "delta_h_relative_to_the_lowest_isomer_listed_kj_per_mol": 0.0}
{"isomer": "C#CCCC(=O)/N=C/[C@H]1CO1", "delta_h_relative_to_the_lowest_isomer_listed_kj_per_mol": 349.1}
{"isomer": "C#CCC(=O)/C=C\\CC(N)=O", "delta_h_relative_to_the_lowest_isomer_listed_kj_per_mol": 188.4}
{"isomer": "C=C/C(O)=C/C(=O)CCC#N", "delta_h_relative_to_the_lowest_isomer_listed_kj_per_mol": 89.7}

C9H9NO (±2 kJ/mol):

{"isomer": "N#CCCc1cccc(O)c1", "delta_h_relative_to_the_lowest_isomer_listed_kj_per_mol": 0.0}
{"isomer": "C#CCNc1cccc(O)c1", "delta_h_relative_to_the_lowest_isomer_listed_kj_per_mol": 179.8}
{"isomer": "COCc1cccc(C#N)c1", "delta_h_relative_to_the_lowest_isomer_listed_kj_per_mol": 64.1}
{"isomer": "COc1cccc(CC#N)c1", "delta_h_relative_to_the_lowest_isomer_listed_kj_per_mol": 49.6}

C6H10N2O5 (±2 kJ/mol):

{"isomer": "CC(=O)ON1CCO[C@H]([N+](=O)[O-])C1", "delta_h_relative_to_the_lowest_isomer_listed_kj_per_mol": 553.7}
{"isomer": "CC(=O)OCOC(=O)NCC(N)=O", "delta_h_relative_to_the_lowest_isomer_listed_kj_per_mol": 0.0}
{"isomer": "CC(=O)N[C@H](N)C(=O)OCC(=O)O", "delta_h_relative_to_the_lowest_isomer_listed_kj_per_mol": 33.0}
{"isomer": "CN(CCC(=O)O)C(=O)C[N+](=O)[O-]", "delta_h_relative_to_the_lowest_isomer_listed_kj_per_mol": 339.7}

C6H6N4O5 (±1 kJ/mol):

{"isomer": "COC(=O)/C(=N\\OC(C)=O)c1nnon1", "delta_h_relative_to_the_lowest_isomer_listed_kj_per_mol": 0.0}
{"isomer": "COC(=O)/C(=N/OC(C)=O)c1nnon1", "delta_h_relative_to_the_lowest_isomer_listed_kj_per_mol": 1.3}

C17H25ClN4OS (±1.4 kJ/mol):

{"isomer": "ONc1ccc(SC[C@]23C[C@H](Cl)CN[C@@H]2C[C@H]2CNCC[C@@H]23)cn1", "delta_h_relative_to_the_lowest_isomer_listed_kj_per_mol": 17.1}
{"isomer": "ONc1ccc(SC[C@]23C[C@@H](Cl)CN[C@H]2C[C@H]2CNCC[C@@H]23)cn1", "delta_h_relative_to_the_lowest_isomer_listed_kj_per_mol": 0.2}
{"isomer": "ONc1ccc(SC[C@]23C[C@H](Cl)CN[C@H]2C[C@@H]2CNCC[C@H]23)cn1", "delta_h_relative_to_the_lowest_isomer_listed_kj_per_mol": 0.0}
{"isomer": "ONc1ccc(SC[C@]23C[C@H](Cl)CN[C@@H]2C[C@@H]2CNCC[C@@H]23)cn1", "delta_h_relative_to_the_lowest_isomer_listed_kj_per_mol": 27.6}